## Conformers, computed (gas phase, atoms numbered as in the SMILES, hydrogens last, from a machine-learned potential, ±0.4 kJ/mol)

### CC(=O)Nc1ccc2cc[nH]c2c1

| conformer | shape | energy above the lowest (kJ/mol) |
| --- | --- | --- |
| 1 | C1-C2-N4-C5 -178°; C2-N4-C5-C6 179° | 0.00 |
| 2 | C1-C2-N4-C5 -176°; C2-N4-C5-C6 -4° | 8.10 |
| 3 | C1-C2-N4-C5 2°; C2-N4-C5-C6 125° | 11.85 |
| 4 | C1-C2-N4-C5 0°; C2-N4-C5-C6 -3° | 21.29 |

### CC(=O)Oc1c[nH]c2cc(C#N)ccc12

| conformer | shape | energy above the lowest (kJ/mol) |
| --- | --- | --- |
| 1 | C1-C2-O4-C5 -180°; C2-O4-C5-C6 2° | 0.00 |
| 2 | C1-C2-O4-C5 179°; C2-O4-C5-C6 120° | 6.61 |
| 3 | C1-C2-O4-C5 -5°; C2-O4-C5-C6 104° | 22.41 |

### CC(=O)Oc1c[nH]c2cc(C(C)C)ccc12

| conformer | shape | energy above the lowest (kJ/mol) |
| --- | --- | --- |
| 1 | C1-C2-O4-C5 -180°; C2-O4-C5-C6 3°; C9-C10-C11-C12 120° | 0.00 |
| 2 | C1-C2-O4-C5 -179°; C2-O4-C5-C6 2°; C9-C10-C11-C12 -61° | 1.14 |
| 3 | C1-C2-O4-C5 179°; C2-O4-C5-C6 -123°; C9-C10-C11-C12 -120° | 6.90 |
| 4 | C1-C2-O4-C5 180°; C2-O4-C5-C6 -120°; C9-C10-C11-C12 60° | 8.00 |
| 5 | C1-C2-O4-C5 -3°; C2-O4-C5-C6 104°; C9-C10-C11-C12 -119° | 18.23 |

### CC(=O)Oc1c[nH]c2cc(C=O)ccc12

| conformer | shape | energy above the lowest (kJ/mol) |
| --- | --- | --- |
| 1 | C1-C2-O4-C5 -179°; C2-O4-C5-C6 1°; C9-C10-C11-O12 0° | 0.00 |
| 2 | C1-C2-O4-C5 -179°; C2-O4-C5-C6 121°; C9-C10-C11-O12 0° | 6.56 |
| 3 | C1-C2-O4-C5 -5°; C2-O4-C5-C6 104°; C9-C10-C11-O12 0° | 20.90 |

### CC(=O)Oc1c[nH]c2cc(CN)ccc12

| conformer | shape | energy above the lowest (kJ/mol) |
| --- | --- | --- |
| 1 | C1-C2-O4-C5 -178°; C2-O4-C5-C6 0°; C9-C10-C11-N12 27°; C10-C11-N12-H24 67° | 0.00 |
| 2 | C1-C2-O4-C5 178°; C2-O4-C5-C6 1°; C9-C10-C11-N12 98°; C10-C11-N12-H24 -55° | 0.30 |
| 3 | C1-C2-O4-C5 -178°; C2-O4-C5-C6 -119°; C9-C10-C11-N12 -28°; C10-C11-N12-H24 -67° | 6.59 |
| 4 | C1-C2-O4-C5 178°; C2-O4-C5-C6 118°; C9-C10-C11-N12 -99°; C10-C11-N12-H24 56° | 6.68 |
| 5 | C1-C2-O4-C5 -179°; C2-O4-C5-C6 -118°; C9-C10-C11-N12 131°; C10-C11-N12-H24 -63° | 8.11 |

### CC(=O)Oc1c[nH]c2cc(N(C)C)ccc12

| conformer | shape | energy above the lowest (kJ/mol) |
| --- | --- | --- |
| 1 | C1-C2-O4-C5 180°; C2-O4-C5-C6 -2°; C9-C10-N11-C12 -129° | 0.00 |
| 2 | C1-C2-O4-C5 179°; C2-O4-C5-C6 0°; C9-C10-N11-C12 13° | 0.92 |
| 3 | C1-C2-O4-C5 180°; C2-O4-C5-C6 -120°; C9-C10-N11-C12 -156° | 7.94 |
| 4 | C1-C2-O4-C5 180°; C2-O4-C5-C6 120°; C9-C10-N11-C12 179° | 10.55 |
| 5 | C1-C2-O4-C5 -3°; C2-O4-C5-C6 105°; C9-C10-N11-C12 15° | 18.13 |